# Geometry (computed, gas phase, Å, at the energy minimum)

25
C8H14O2S
H -1.59 -2.40 -0.20
H -1.28 -2.20 2.25
H -0.80 2.17 -1.34
C -0.74 -0.51 -0.75
H 1.05 3.36 -0.15
C -0.82 -1.72 0.18
H 0.37 1.30 -2.32
H -0.46 -0.85 -1.75
O 0.46 -3.49 1.09
C 0.23 0.58 -0.31
H -1.74 -0.08 -0.82
C -0.10 1.09 1.09
H -2.20 -0.84 1.58
C 0.21 1.73 -1.32
C -1.22 -1.33 1.60
H 1.26 3.53 -1.89
H -1.10 1.54 1.11
C 1.25 2.81 -1.07
H 2.24 2.38 -1.00
H 1.31 -3.95 1.00
O 1.37 -2.37 -0.62
S -0.02 -0.21 2.35
H 1.24 0.16 -0.28
H 0.61 1.84 1.42
C 0.46 -2.52 0.16

Structure: CC[C@H]1CSC[C@H](C(=O)O)C1

30
C12H12N2O4
H -3.37 -0.77 0.38
C 1.64 1.16 1.56
H -3.94 -0.00 -1.06
C 1.01 1.00 0.31
O -1.35 -1.88 0.79
C 2.69 3.16 0.77
C 0.11 -0.11 0.02
O -2.24 -1.13 -2.53
H 2.31 3.74 -1.24
H 1.50 0.43 2.34
O 4.06 4.41 2.14
N 3.58 4.30 1.02
H -0.09 -0.30 -1.03
C -1.55 -2.31 -0.56
H -3.09 -3.71 0.15
N -3.39 -0.72 -0.62
H 2.97 2.38 2.75
C 2.11 3.02 -0.47
C -2.41 -1.31 -1.34
C -1.84 -4.68 -1.24
H -0.60 -2.38 -1.08
H -0.37 -0.64 2.02
H 0.80 1.81 -1.66
C -0.50 -0.84 0.97
O 3.79 5.06 0.09
C 2.47 2.24 1.80
C -2.23 -3.64 -0.50
C 1.27 1.93 -0.69
H -2.37 -5.62 -1.20
H -0.99 -4.60 -1.90

Structure: C=C[C@H](O/C=C/c1ccc([N+](=O)[O-])cc1)C(N)=O

29
C8H11F3N4O3
H 2.09 -3.36 -0.89
N 3.08 -1.72 -0.07
N 1.24 -0.09 -2.47
C -1.25 0.35 0.25
C -0.31 0.36 -0.92
F 1.01 2.05 0.98
H -2.79 1.54 -0.68
F 1.17 1.21 2.96
C 0.31 1.49 1.98
H 0.30 -0.54 1.47
O 4.22 -2.15 -0.17
H -2.82 -0.95 1.00
H -1.62 2.51 0.24
H -1.11 0.01 2.39
H 2.51 -2.04 -2.05
O 0.83 -1.80 -0.87
O 2.68 -0.91 0.75
N -0.15 1.37 -1.81
C -2.17 1.57 0.22
H -0.61 2.26 -1.82
H -2.67 -0.93 -0.77
C 0.60 -0.56 -1.39
H -1.49 -1.81 0.20
C -0.44 0.25 1.56
F -0.52 2.45 2.45
N 0.78 1.11 -2.73
H -2.83 1.56 1.08
C -2.11 -0.92 0.17
C 2.10 -2.29 -1.07

Structure: CC(C)(CC(F)(F)F)c1[nH]nnc1OC[N+](=O)[O-]

25
C10H13NO
H -3.57 0.69 0.70
H 4.45 -1.51 1.13
C 3.79 -1.96 0.39
C -2.25 1.98 1.81
C -0.99 0.59 -2.37
H -2.31 2.82 1.12
O 1.87 -1.32 1.65
H 2.40 -1.01 -1.43
C 0.57 -0.35 -0.80
N 1.84 -0.92 -0.60
H -2.88 1.22 -1.56
H -1.24 0.88 -3.38
C -1.91 0.79 -1.34
C -2.56 0.67 1.09
C 2.41 -1.37 0.56
H -1.24 1.96 2.22
C -1.59 0.41 -0.04
H -2.50 -0.16 1.80
H -2.95 2.15 2.62
H 0.95 -0.12 -2.90
H 4.21 -1.82 -0.60
C 0.24 0.03 -2.10
C -0.35 -0.15 0.23
H 3.73 -3.03 0.60
H -0.09 -0.45 1.23

Structure: CCc1cccc(NC(C)=O)c1

32
C12H17NO2
C -0.44 -1.82 -2.23
H 1.00 -3.88 0.02
H -0.02 -5.59 -1.46
C -0.14 -4.53 -1.67
C -0.87 -4.12 -2.78
O 0.89 2.41 -0.36
C -0.66 1.87 1.49
H 1.26 1.62 2.45
H 0.71 -1.49 -0.44
H -0.02 1.37 -2.50
N -0.56 0.67 -0.59
C 1.19 3.64 0.29
H 0.36 1.03 4.71
H 1.11 0.21 -1.79
H -1.33 -4.85 -3.44
C -1.02 -2.77 -3.06
C -0.13 1.64 0.11
H 1.48 3.49 1.33
C 0.29 -2.22 -1.12
C 0.05 0.48 -1.89
O -0.63 -0.52 -2.61
H -0.29 2.58 4.17
H 0.29 0.17 2.36
H -1.28 1.12 4.08
H -1.64 1.41 1.53
H 2.02 4.07 -0.26
H -1.59 -2.44 -3.92
C -0.27 1.51 3.96
C 0.43 -3.58 -0.85
C 0.25 1.24 2.55
H 0.34 4.33 0.24
H -0.79 2.94 1.69

Structure: CCC/C(=N/COc1ccccc1)OC

32
C12H17NO2
H 4.33 -0.87 -1.13
H -0.41 2.57 -3.42
C 0.89 1.78 -1.10
H 0.30 2.43 -0.45
H 4.13 -0.08 0.46
C 1.77 0.89 -0.27
O -0.71 0.89 1.21
H -4.11 -1.95 0.63
C -3.09 -1.83 0.95
C -2.51 -0.57 0.89
H 3.05 -1.41 -0.01
C 0.59 1.14 1.72
H -2.81 -3.90 1.46
C -0.98 1.88 -2.79
H 1.53 2.41 -1.72
H -1.64 1.31 -3.43
H 0.55 0.36 -2.67
C 3.62 -0.56 -0.38
C -0.44 -1.47 1.77
H 0.67 2.22 1.76
C -1.04 -2.73 1.82
C -2.36 -2.92 1.42
H -0.46 -3.57 2.18
C -1.19 -0.39 1.31
H 0.59 -1.35 2.05
O 2.75 0.37 -1.03
H -0.64 0.29 -1.38
H -1.59 2.48 -2.12
H 0.66 0.74 2.74
H -3.06 0.29 0.54
C -0.05 0.97 -2.00
N 1.67 0.56 0.95

Structure: CCC/C(=N\COc1ccccc1)OC